## Conformers, computed (isolated molecules, atoms numbered as in the SMILES, hydrogens last, ±0.004 eV)

### C=C[C@@H](CC#N)C[C@@H](C=C)C(N)=O

{"conformer": "1", "shape": "C1-C2-C3-C4 -5°; C2-C3-C4-C5 74°; C2-C3-C7-C8 -177°; C3-C7-C8-C9 -178°; C7-C8-C9-C10 -115°", "relative_energy_ev": 0.000}
{"conformer": "2", "shape": "C1-C2-C3-C4 117°; C2-C3-C4-C5 -176°; C2-C3-C7-C8 59°; C3-C7-C8-C9 159°; C7-C8-C9-C10 -120°", "relative_energy_ev": 0.001}
{"conformer": "3", "shape": "C1-C2-C3-C4 118°; C2-C3-C4-C5 51°; C2-C3-C7-C8 -68°; C3-C7-C8-C9 156°; C7-C8-C9-C10 -118°", "relative_energy_ev": 0.032}
{"conformer": "4", "shape": "C1-C2-C3-C4 -135°; C2-C3-C4-C5 -60°; C2-C3-C7-C8 -68°; C3-C7-C8-C9 153°; C7-C8-C9-C10 -120°", "relative_energy_ev": 0.044}
{"conformer": "5", "shape": "C1-C2-C3-C4 123°; C2-C3-C4-C5 176°; C2-C3-C7-C8 -49°; C3-C7-C8-C9 178°; C7-C8-C9-C10 -122°", "relative_energy_ev": 0.045}

### C=C[C@@H](CC#N)C[C@H](C=C)C(N)=O

{"conformer": "1", "shape": "C1-C2-C3-C4 120°; C2-C3-C4-C5 62°; C2-C3-C7-C8 65°; C3-C7-C8-C9 -171°; C7-C8-C9-C10 119°", "relative_energy_ev": 0.000}
{"conformer": "2", "shape": "C1-C2-C3-C4 113°; C2-C3-C4-C5 -177°; C2-C3-C7-C8 57°; C3-C7-C8-C9 49°; C7-C8-C9-C10 115°", "relative_energy_ev": 0.053}
{"conformer": "3", "shape": "C1-C2-C3-C4 121°; C2-C3-C4-C5 63°; C2-C3-C7-C8 64°; C3-C7-C8-C9 -176°; C7-C8-C9-C10 -3°", "relative_energy_ev": 0.057}
{"conformer": "4", "shape": "C1-C2-C3-C4 110°; C2-C3-C4-C5 -66°; C2-C3-C7-C8 55°; C3-C7-C8-C9 48°; C7-C8-C9-C10 117°", "relative_energy_ev": 0.070}
{"conformer": "5", "shape": "C1-C2-C3-C4 -115°; C2-C3-C4-C5 -55°; C2-C3-C7-C8 73°; C3-C7-C8-C9 -168°; C7-C8-C9-C10 120°", "relative_energy_ev": 0.074}

### CS(=O)(=O)CC=C=CCF

{"conformer": "1", "shape": "C1-S2-C5-C6 66°; S2-C5-C6-C7 -112°; C7-C8-C9-F10 -115°", "relative_energy_ev": 0.000}
{"conformer": "2", "shape": "C1-S2-C5-C6 67°; S2-C5-C6-C7 -115°; C7-C8-C9-F10 -115°", "relative_energy_ev": 0.000}
{"conformer": "3", "shape": "C1-S2-C5-C6 -66°; S2-C5-C6-C7 114°; C7-C8-C9-F10 -120°", "relative_energy_ev": 0.003}

### C[C@@]1(CO)SCC[C@@](O)(C(=O)OCC(=O)O)[C@H]1[N+](=O)[O-]

{"conformer": "1", "shape": "C1-C2-C3-O4 -74°; C2-C3-O4-H26 -87°; C7-C8-O9-H31 106°; C7-C8-C10-O11 -107°; C8-C10-O12-C13 174°; C1 on C2 equatorial; C3 on C2 axial; O9 on C8 axial; C10 on C8 equatorial; N18 on C17 axial; hydrogen bond O4-H···O9 2.26 Å; hydrogen bond O9-H···O11 1.93 Å", "relative_energy_ev": 0.000}
{"conformer": "2", "shape": "C1-C2-C3-O4 -67°; C2-C3-O4-H26 80°; C7-C8-O9-H31 142°; C7-C8-C10-O11 -136°; C8-C10-O12-C13 180°; C1 on C2 equatorial; C3 on C2 axial; O9 on C8 axial; C10 on C8 equatorial; N18 on C17 axial; hydrogen bond O9-H···O11 2.04 Å", "relative_energy_ev": 0.016}
{"conformer": "3", "shape": "C1-C2-C3-O4 -76°; C2-C3-O4-H26 78°; C7-C8-O9-H31 -170°; C7-C8-C10-O11 -5°; C8-C10-O12-C13 178°; C1 on C2 equatorial; C3 on C2 axial; O9 on C8 axial; C10 on C8 equatorial; N18 on C17 axial", "relative_energy_ev": 0.099}
{"conformer": "4", "shape": "C1-C2-C3-O4 -64°; C2-C3-O4-H26 -167°; C7-C8-O9-H31 143°; C7-C8-C10-O11 -139°; C8-C10-O12-C13 171°; C1 on C2 equatorial; C3 on C2 axial; O9 on C8 axial; C10 on C8 equatorial; N18 on C17 axial; hydrogen bond O9-H···O11 2.03 Å", "relative_energy_ev": 0.101}

### C[C@@]1(CO)SCC[C@](O)(C(=O)OCC(=O)O)[C@H]1[N+](=O)[O-]

{"conformer": "1", "shape": "C1-C2-C3-O4 -175°; C2-C3-O4-H26 -61°; C7-C8-O9-H31 -175°; C7-C8-C10-O11 -83°; C8-C10-O12-C13 -171°; C1 on C2 axial; C3 on C2 equatorial; O9 on C8 axial; C10 on C8 equatorial; N18 on C17 equatorial; hydrogen bond O9-H···O19 2.01 Å", "relative_energy_ev": 0.000}
{"conformer": "2", "shape": "C1-C2-C3-O4 -43°; C2-C3-O4-H26 -83°; C7-C8-O9-H31 -173°; C7-C8-C10-O11 112°; C8-C10-O12-C13 -177°; C1 on C2 axial; C3 on C2 equatorial; O9 on C8 axial; C10 on C8 equatorial; N18 on C17 equatorial; hydrogen bond O4-H···O20 2.01 Å; hydrogen bond O9-H···O19 2.08 Å", "relative_energy_ev": 0.086}
{"conformer": "3", "shape": "C1-C2-C3-O4 -175°; C2-C3-O4-H26 -68°; C7-C8-O9-H31 -106°; C7-C8-C10-O11 108°; C8-C10-O12-C13 176°; C1 on C2 axial; C3 on C2 equatorial; O9 on C8 axial; C10 on C8 equatorial; N18 on C17 equatorial; hydrogen bond O9-H···O11 2.00 Å; hydrogen bond O16-H···O20 1.93 Å", "relative_energy_ev": 0.134}
{"conformer": "4", "shape": "C1-C2-C3-O4 -175°; C2-C3-O4-H26 -63°; C7-C8-O9-H31 -114°; C7-C8-C10-O11 108°; C8-C10-O12-C13 177°; hydrogen bond O9-H···O11 2.00 Å", "relative_energy_ev": 0.180}
{"conformer": "5", "shape": "C1-C2-C3-O4 -31°; C2-C3-O4-H26 -59°; C7-C8-O9-H31 -109°; C7-C8-C10-O11 105°; C8-C10-O12-C13 171°; hydrogen bond O4-H···O20 1.94 Å; hydrogen bond O9-H···O11 2.01 Å", "relative_energy_ev": 0.251}

### C=C[C@@]1(F)CCC[C@@H]1C(=O)C(=C)SC

{"conformer": "1", "shape": "C1-C2-C3-F4 -3°; C7-C8-C9-O10 -16°; C8-C9-C11-C12 140°; C9-C11-S13-C14 176°", "relative_energy_ev": 0.000}
{"conformer": "2", "shape": "C1-C2-C3-F4 -1°; C7-C8-C9-O10 -20°; C8-C9-C11-C12 146°; C9-C11-S13-C14 179°", "relative_energy_ev": 0.003}
{"conformer": "3", "shape": "C1-C2-C3-F4 -3°; C7-C8-C9-O10 -13°; C8-C9-C11-C12 133°; C9-C11-S13-C14 -57°", "relative_energy_ev": 0.026}
{"conformer": "4", "shape": "C1-C2-C3-F4 2°; C7-C8-C9-O10 -28°; C8-C9-C11-C12 17°; C9-C11-S13-C14 53°", "relative_energy_ev": 0.090}